## Reaction enthalpies from bond strengths, calculated (gas phase, 298.15 K, bond dissociation enthalpies in kJ/mol, from a machine-learned potential, ±2 kJ/mol)

O=Cc1ccc(CO)s1 + CCl -> CC=O + OCc1ccc(Cl)s1; broken C-C in O=Cc1ccc(CO)s1 433.2, C-Cl in CCl 349.7; formed C-C in CC=O 353.0, C-Cl in OCc1ccc(Cl)s1 408.6; ΔH 782.9 - 761.6 = 21.3 kJ/mol